Geometry and vibrations, computed (isolated molecules, Å, at the energy minimum)

CCN(O)c1c(SC)nc2cc(Cl)cnc2c1N, C11H13ClN4OS

31
CCN(O)c1c(SC)nc2cc(Cl)cnc2c1N
S -1.247 1.909 -1.545
H 2.520 2.419 -0.299
C -2.114 -2.184 3.119
H 1.974 1.817 -3.561
C 0.509 0.425 -0.135
H 3.505 1.375 -2.791
N -1.847 0.197 0.400
H -3.528 -1.043 1.974
O 2.600 1.463 -0.336
Cl -3.285 -2.960 4.124
H 2.817 0.338 -4.041
H 2.298 -1.423 1.893
H -3.381 2.632 -2.164
C -0.153 -1.059 1.629
N 1.404 1.074 -1.040
C -0.869 0.733 -0.294
H -3.346 2.258 -0.422
C 1.812 0.206 -2.149
C -0.750 -2.481 3.321
H 2.897 -0.246 0.785
C 0.891 -0.484 0.833
C -1.488 -0.697 1.362
H 2.395 -0.642 -1.777
C 2.576 0.984 -3.199
N 0.203 -1.934 2.598
C -3.040 1.927 -1.409
H 0.881 -0.180 -2.564
H -3.450 0.941 -1.603
C -2.493 -1.295 2.150
N 2.171 -0.890 1.048
H -0.461 -3.179 4.095

Vibrational wavenumbers, cm⁻¹: 42, 53, 79, 98, 105, 123, 132, 162, 175, 179, 230, 242, 257, 270, 299, 311, 318, 320, 351, 366, 429, 441, 457, 499, 531, 552, 587, 609, 620, 632, 645, 648, 717, 729, 742, 799, 817, 831, 916, 927, 938, 955, 962, 981, 990, 1023, 1097, 1105, 1135, 1161, 1171, 1204, 1243, 1293, 1320, 1331, 1353, 1356, 1372, 1393, 1419, 1421, 1430, 1463, 1465, 1482, 1489, 1497, 1514, 1519, 1586, 1619, 1628, 1656, 3015, 3049, 3058, 3090, 3127, 3138, 3156, 3162, 3186, 3216, 3560, 3688, 3828
Zero-point energy: 148.8 kcal/mol
Entropy at 298.15 K (vibrations below 60 cm^-1 counted as 60): 561.1 J/(mol K)
Rotational constants (GHz): 0.625, 0.202, 0.159

COC(CP(C)C)(OC)Oc1ccccc1, C12H19O3P

35
COC(CP(C)C)(OC)Oc1ccccc1
C -0.151 -0.911 3.423
H 1.508 0.693 1.815
H 1.692 -3.544 1.078
H -0.875 -1.315 4.122
C -1.445 -0.602 -2.208
H 0.027 4.368 1.354
H -2.004 -0.350 -4.254
H 1.436 3.468 1.909
O -0.764 -0.986 2.144
H 1.089 0.927 0.127
C -1.182 -0.470 -3.563
C 0.090 -0.714 1.078
C -1.623 2.095 0.189
H -2.219 3.005 0.262
H 2.191 -0.677 -3.473
C 1.168 -0.651 -3.124
H -2.456 -0.587 -1.827
C 0.130 -0.489 -4.030
C 0.676 0.692 1.109
H 0.337 -0.382 -5.085
H 0.956 3.391 0.201
P -0.503 2.020 1.639
O -0.796 -0.913 -0.001
H 0.018 -3.243 1.605
H 1.736 -0.942 -1.070
H -1.076 2.102 -0.756
H -2.296 1.240 0.203
C 0.587 3.442 1.227
O 1.166 -1.600 1.044
H 0.435 -3.161 -0.120
C -0.396 -0.761 -1.302
H 0.067 0.122 3.695
C 0.792 -2.968 0.891
H 0.763 -1.505 3.456
C 0.920 -0.795 -1.759

Vibrational wavenumbers, cm⁻¹: 25, 46, 66, 96, 107, 117, 127, 130, 166, 191, 207, 214, 229, 234, 251, 275, 282, 313, 346, 371, 389, 399, 422, 521, 603, 617, 648, 674, 686, 708, 726, 749, 769, 797, 800, 832, 850, 861, 898, 922, 937, 968, 987, 1001, 1015, 1022, 1036, 1052, 1099, 1101, 1122, 1170, 1184, 1189, 1192, 1193, 1225, 1248, 1257, 1274, 1300, 1316, 1327, 1332, 1357, 1456, 1466, 1468, 1470, 1477, 1481, 1482, 1491, 1501, 1506, 1517, 1524, 1531, 1633, 1650, 3023, 3026, 3034, 3045, 3053, 3104, 3107, 3110, 3112, 3121, 3124, 3140, 3152, 3157, 3184, 3191, 3204, 3212, 3235
Zero-point energy: 183.8 kcal/mol
Entropy at 298.15 K (vibrations below 60 cm^-1 counted as 60): 562.5 J/(mol K)
Rotational constants (GHz): 0.626, 0.388, 0.292

CN(C)N1CC[C@H](c2ccccc2)C1, C12H18N2

32
CN(C)N1CC[C@H](c2ccccc2)C1
H 2.545 3.304 -3.613
C 1.874 2.635 -3.094
C -0.205 1.421 -2.989
C 0.656 2.284 -3.663
C -0.788 -0.046 -1.023
H -0.688 -2.169 -1.628
H -1.737 -0.065 -1.558
C 0.137 0.897 -1.746
H -1.461 -2.268 0.664
N -0.230 -0.604 1.200
C 0.707 -0.983 3.310
H -1.839 -0.986 4.087
N -0.472 -0.528 2.600
C -0.213 -1.489 -0.924
H -2.524 -0.941 2.464
H 0.264 -2.637 0.884
H 0.855 -1.469 -1.137
H 0.558 -0.821 4.377
H -0.736 1.362 0.683
C -0.439 -1.887 0.527
H 0.913 -2.052 3.153
H -1.156 1.155 -3.434
H -2.108 0.239 0.683
C -1.656 -1.247 3.046
H 1.637 0.854 -0.213
H -1.552 -2.339 2.978
H 3.168 2.390 -1.398
H 1.565 -0.407 2.977
H 0.374 2.681 -4.628
C 2.224 2.119 -1.849
C -1.039 0.344 0.447
C 1.365 1.256 -1.182

Vibrational wavenumbers, cm⁻¹: 33, 36, 79, 129, 163, 212, 216, 251, 276, 284, 317, 339, 394, 411, 465, 495, 546, 560, 598, 624, 658, 714, 767, 782, 836, 863, 895, 924, 934, 939, 990, 991, 1006, 1015, 1019, 1045, 1051, 1061, 1082, 1103, 1113, 1124, 1165, 1172, 1184, 1199, 1204, 1234, 1243, 1258, 1262, 1296, 1307, 1314, 1330, 1348, 1353, 1384, 1391, 1435, 1458, 1487, 1488, 1498, 1501, 1506, 1513, 1519, 1529, 1532, 1631, 1653, 2955, 2958, 2960, 2974, 3066, 3070, 3083, 3087, 3095, 3109, 3123, 3130, 3144, 3166, 3168, 3183, 3192, 3205
Zero-point energy: 177.8 kcal/mol
Entropy at 298.15 K (vibrations below 60 cm^-1 counted as 60): 468.3 J/(mol K)
Rotational constants (GHz): 1.707, 0.356, 0.327